Calculated bonds broken and formed (gas phase, 298.15 K, bond dissociation enthalpies in kJ/mol, ±2 kJ/mol)

C=CCOC(C=C)CF + chlorine, ClCl -> C=CCOC(Cl)C=C + FCCl: ΔH -97 kJ/mol
  broken: C-C in C=CCOC(C=C)CF 306, Cl-Cl in chlorine, ClCl 242
  formed: C-Cl in C=CCOC(Cl)C=C 290, C-Cl in FCCl 355

C=CCOC(C=C)CO + water, O -> C=CCOC(O)C=C + methanol, CO: ΔH 39 kJ/mol
  broken: C-C in C=CCOC(C=C)CO 296, O-H in water, O 496
  formed: C-O in C=CCOC(O)C=C 351, C-H in methanol, CO 402

C=CCOC(C=C)Cc1ccccc1 + methane, C -> C=CCOC + C=CCCc1ccccc1: ΔH 40 kJ/mol
  broken: O-C in C=CCOC(C=C)Cc1ccccc1 311, C-H in methane, C 438
  formed: O-C in C=CCOC 351, C-H in C=CCCc1ccccc1 358